**Bond strengths (computed, gas phase, 298.15 K, machine-learned potential, ±0.4 kcal/mol)**

NCCCCC1CCC1

bond	radicals formed	bond dissociation enthalpy (kcal/mol)
C-N	amino radical ([NH2]) + [CH2]CCCC1CCC1	85.2
C-C	[CH2]N + [CH2]CCC1CCC1	81.7
C-C	[CH2]CN + [CH2]CC1CCC1	89.0
C-C	[CH2]CCN + [CH2]C1CCC1	88.0
C-C	[CH2]CCCN + [CH]1CCC1	90.2
N-H	[NH]CCCCC1CCC1 + hydrogen atom ([H])	99.7
C-H	N[CH]CCCC1CCC1 + hydrogen atom ([H])	91.9
C-H	NC[CH]CCC1CCC1 + hydrogen atom ([H])	99.3
C-H	NCC[CH]CC1CCC1 + hydrogen atom ([H])	99.0
C-H	NCCC[CH]C1CCC1 + hydrogen atom ([H])	98.3
C-H	NCCCC[C]1CCC1 + hydrogen atom ([H])	98.4
C-H	NCCCCC1[CH]CC1 + hydrogen atom ([H])	100.5
C-H	NCCCCC1C[CH]C1 + hydrogen atom ([H])	100.0

NCCCCCCl

bond	radicals formed	bond dissociation enthalpy (kcal/mol)
C-N	amino radical ([NH2]) + [CH2]CCCCCl	85.3
C-C	[CH2]N + [CH2]CCCCl	81.6
C-C	[CH2]CN + [CH2]CCCl	89.3
C-C	[CH2]CCN + [CH2]CCl	88.8
C-C	[CH2]CCCN + [CH2]Cl	88.7
C-Cl	[CH2]CCCCN + chlorine atom ([Cl])	85.1
N-H	[NH]CCCCCCl + hydrogen atom ([H])	99.0
C-H	N[CH]CCCCCl + hydrogen atom ([H])	91.9
C-H	NC[CH]CCCCl + hydrogen atom ([H])	99.1
C-H	NCC[CH]CCCl + hydrogen atom ([H])	99.0
C-H	NCCC[CH]CCl + hydrogen atom ([H])	97.0
C-H	NCCCC[CH]Cl + hydrogen atom ([H])	97.6

NCCCCCN

bond	radicals formed	bond dissociation enthalpy (kcal/mol)
C-N	amino radical ([NH2]) + [CH2]CCCCN	85.4
C-C	[CH2]N + [CH2]CCCN	81.8
C-C	[CH2]CN + [CH2]CCN	88.9
N-H	[NH]CCCCCN + hydrogen atom ([H])	99.6
C-H	N[CH]CCCCN + hydrogen atom ([H])	92.3
C-H	NC[CH]CCCN + hydrogen atom ([H])	99.2
C-H	NCC[CH]CCN + hydrogen atom ([H])	98.5

NCCCCF

bond	radicals formed	bond dissociation enthalpy (kcal/mol)
C-N	amino radical ([NH2]) + [CH2]CCCF	85.3
C-C	[CH2]N + [CH2]CCF	82.0
C-C	[CH2]CN + [CH2]CF	90.2
C-C	[CH2]CCN + [CH2]F	91.8
C-F	[CH2]CCCN + fluorine atom ([F])	113.3
N-H	[NH]CCCCF + hydrogen atom ([H])	98.9
C-H	N[CH]CCCF + hydrogen atom ([H])	92.3
C-H	NC[CH]CCF + hydrogen atom ([H])	99.1
C-H	NCC[CH]CF + hydrogen atom ([H])	99.2
C-H	NCCC[CH]F + hydrogen atom ([H])	99.1

NCCCCOS(=O)(=O)O

bond	radicals formed	bond dissociation enthalpy (kcal/mol)
C-N	amino radical ([NH2]) + [CH2]CCCOS(=O)(=O)O	94.4
C-C	[CH2]N + [CH2]CCOS(=O)(=O)O	90.9
C-C	[CH2]CN + [CH2]COS(=O)(=O)O	99.4
C-C	[CH2]CCN + [CH2]OS(=O)(=O)O	101.0
C-O	[CH2]CCCN + [O]S(=O)(=O)O	100.1
O-S	NCCCC[O] + O=[S](=O)O	93.6
O-S	NCCCCO[S](=O)=O + hydroxyl radical ([OH])	100.8
N-H	[NH]CCCCOS(=O)(=O)O + hydrogen atom ([H])	101.2
C-H	N[CH]CCCOS(=O)(=O)O + hydrogen atom ([H])	95.8
C-H	NC[CH]CCOS(=O)(=O)O + hydrogen atom ([H])	97.9
C-H	NCC[CH]COS(=O)(=O)O + hydrogen atom ([H])	97.5
C-H	NCCC[CH]OS(=O)(=O)O + hydrogen atom ([H])	98.6
O-H	NCCCCOS([O])(=O)=O + hydrogen atom ([H])	107.7

NCCCCS

bond	radicals formed	bond dissociation enthalpy (kcal/mol)
C-N	amino radical ([NH2]) + [CH2]CCCS	85.4
C-C	[CH2]N + [CH2]CCS	81.8
C-C	[CH2]CN + [CH2]CS	88.4
C-C	[CH2]CCN + [CH2]S	83.2
C-S	[CH2]CCCN + sulfanyl radical ([SH])	74.9
N-H	[NH]CCCCS + hydrogen atom ([H])	99.3
C-H	N[CH]CCCS + hydrogen atom ([H])	91.8
C-H	NC[CH]CCS + hydrogen atom ([H])	99.0
C-H	NCC[CH]CS + hydrogen atom ([H])	97.8
C-H	NCCC[CH]S + hydrogen atom ([H])	94.0
S-H	NCCCC[S] + hydrogen atom ([H])	86.8

NCCCN[N+](=O)[O-]

bond	radicals formed	bond dissociation enthalpy (kcal/mol)
C-N	amino radical ([NH2]) + [CH2]CCN[N+](=O)[O-]	88.3
C-C	[CH2]N + [CH2]CN[N+](=O)[O-]	86.2
C-C	[CH2]CN + [CH2]N[N+](=O)[O-]	87.5
C-N	[CH2]CCN + [NH][N+](=O)[O-]	94.5
N-H	[NH]CCCN[N+](=O)[O-] + hydrogen atom ([H])	100.8
C-H	N[CH]CCN[N+](=O)[O-] + hydrogen atom ([H])	93.0
C-H	NC[CH]CN[N+](=O)[O-] + hydrogen atom ([H])	100.4
C-H	NCC[CH]N[N+](=O)[O-] + hydrogen atom ([H])	92.3
N-H	NCCC[N][N+](=O)[O-] + hydrogen atom ([H])	102.2
N-N	[NH]CCCN + O=[N+][O-]	53.3

NCCCOc1ccccc1

bond	radicals formed	bond dissociation enthalpy (kcal/mol)
C-N	amino radical ([NH2]) + [CH2]CCOc1ccccc1	85.8
C-C	[CH2]N + [CH2]COc1ccccc1	83.4
C-C	[CH2]CN + [CH2]Oc1ccccc1	88.5
C-O	[CH2]CCN + phenoxy radical ([O]c1ccccc1)	67.7
C-O	NCCC[O] + phenyl radical ([c]1ccccc1)	101.3
N-H	[NH]CCCOc1ccccc1 + hydrogen atom ([H])	98.9
C-H	N[CH]CCOc1ccccc1 + hydrogen atom ([H])	92.1
C-H	NC[CH]COc1ccccc1 + hydrogen atom ([H])	100.5
C-H	NCC[CH]Oc1ccccc1 + hydrogen atom ([H])	96.1
C-H	NCCCOc1[c]cccc1 + hydrogen atom ([H])	112.9
C-H	NCCCOc1c[c]ccc1 + hydrogen atom ([H])	112.4
C-H	NCCCOc1cc[c]cc1 + hydrogen atom ([H])	113.4